## Bond lengths and angles (computed, gas phase, atoms numbered as in the SMILES, hydrogens last)

### CC(=O)CC#CCc1ccccc1

bond: length (Å)
C1-C2: 1.503
C2=O3: 1.209
C2-C4: 1.529
C4-C5: 1.459
C5#C6: 1.206
C6-C7: 1.463
C7-C8: 1.514
C8:C9: 1.395
C9:C10: 1.388
C10:C11: 1.392
C11:C12: 1.389
C12:C13: 1.393
C13:C8: 1.391

angle: value (degrees)
C1-C2-O3: 122.8
C1-C2-C4: 117.4
O3-C2-C4: 119.8
C2-C4-C5: 113.5
C4-C5-C6: 176.2
C5-C6-C7: 176.4
C6-C7-C8: 111.5
C7-C8-C9: 120.2
C7-C8-C13: 120.8
C9-C8-C13: 119.0
C8-C9-C10: 120.5
C9-C10-C11: 120.1
C10-C11-C12: 119.7
C11-C12-C13: 120.1

### CC(=O)NCC#CCCO

bond: length (Å)
C1-C2: 1.506
C2=O3: 1.221
C2-N4: 1.359
N4-C5: 1.456
C5-C6: 1.464
C6#C7: 1.206
C7-C8: 1.459
C8-C9: 1.532
C9-O10: 1.407

angle: value (degrees)
C1-C2-O3: 122.2
C1-C2-N4: 116.2
O3-C2-N4: 121.6
C2-N4-C5: 119.8
N4-C5-C6: 111.8
C5-C6-C7: 171.5
C6-C7-C8: 170.3
C7-C8-C9: 109.4
C8-C9-O10: 112.4

### CC(=O)NCC#CCN(C)C

bond: length (Å)
C1-C2: 1.508
C2=O3: 1.219
C2-N4: 1.357
N4-C5: 1.452
C5-C6: 1.460
C6#C7: 1.207
C7-C8: 1.476
C8-N9: 1.455
N9-C10: 1.453
N9-C11: 1.452

angle: value (degrees)
C1-C2-O3: 122.5
C1-C2-N4: 115.9
O3-C2-N4: 121.6
C2-N4-C5: 120.4
N4-C5-C6: 110.5
C5-C6-C7: 178.8
C6-C7-C8: 176.8
C7-C8-N9: 114.8
C8-N9-C10: 111.6
C8-N9-C11: 111.6
C10-N9-C11: 110.8

### CC(=O)NCC#CCNC(C)=O

bond: length (Å)
C1-C2: 1.507
C2=O3: 1.217
C2-N4: 1.365
N4-C5: 1.449
C5-C6: 1.466
C6#C7: 1.205
C7-C8: 1.459
C8-N9: 1.452
N9-C10: 1.356
C10-C11: 1.508
C10=O12: 1.220

angle: value (degrees)
C1-C2-O3: 122.4
C1-C2-N4: 115.7
O3-C2-N4: 121.9
C2-N4-C5: 119.8
N4-C5-C6: 113.1
C5-C6-C7: 178.6
C6-C7-C8: 176.2
C7-C8-N9: 109.6
C8-N9-C10: 120.0
N9-C10-C11: 116.0
N9-C10-O12: 121.4
C11-C10-O12: 122.6

### CC(=O)NCC#CCS(C)(=O)=O

bond: length (Å)
C1-C2: 1.503
C2=O3: 1.218
C2-N4: 1.370
N4-C5: 1.454
C5-C6: 1.467
C6#C7: 1.205
C7-C8: 1.450
C8-S9: 1.801
S9-C10: 1.761
S9=O11: 1.433
S9=O12: 1.434

angle: value (degrees)
C1-C2-O3: 122.9
C1-C2-N4: 115.7
O3-C2-N4: 121.4
C2-N4-C5: 118.1
N4-C5-C6: 110.2
C5-C6-C7: 169.8
C6-C7-C8: 170.7
C7-C8-S9: 110.2
C8-S9-C10: 103.6
C8-S9-O11: 106.2
C8-S9-O12: 108.1
C10-S9-O11: 109.2
C10-S9-O12: 108.5
O11-S9-O12: 120.0

### CC(=O)OCC#CCC(=O)O

bond: length (Å)
C1-C2: 1.496
C2=O3: 1.206
C2-O4: 1.348
O4-C5: 1.436
C5-C6: 1.458
C6#C7: 1.205
C7-C8: 1.455
C8-C9: 1.532
C9=O10: 1.199
C9-O11: 1.335

angle: value (degrees)
C1-C2-O3: 125.8
C1-C2-O4: 111.2
O3-C2-O4: 123.1
C2-O4-C5: 114.8
O4-C5-C6: 112.0
C5-C6-C7: 176.3
C6-C7-C8: 171.7
C7-C8-C9: 114.3
C8-C9-O10: 120.4
C8-C9-O11: 118.0
O10-C9-O11: 121.6